Enthalpies of homolysis of CC(=O)Oc1ccc(OS(=O)(=O)O)o1, calculated (gas phase, 298.15 K, some bonds left out, ±0.03 eV)

{"bond": "O-S", "radicals_formed": "CC(=O)Oc1ccc([O])o1 + O=[S](=O)O", "enthalpy_of_homolysis_ev": 1.555}
{"bond": "C-O", "radicals_formed": "C[C]=O (acetyl radical) + [O]c1ccc(OS(=O)(=O)O)o1", "enthalpy_of_homolysis_ev": 2.302}
{"bond": "C-C", "radicals_formed": "[CH3] (methyl radical) + O=[C]Oc1ccc(OS(=O)(=O)O)o1", "enthalpy_of_homolysis_ev": 4.223}
{"bond": "C-H", "radicals_formed": "[CH2]C(=O)Oc1ccc(OS(=O)(=O)O)o1 + [H] (hydrogen atom)", "enthalpy_of_homolysis_ev": 4.259}
{"bond": "C-O", "radicals_formed": "CC([O])=O + O=S(=O)(O)Oc1cc[c]o1", "enthalpy_of_homolysis_ev": 4.620}
{"bond": "C-O", "radicals_formed": "CC(=O)Oc1cc[c]o1 + [O]S(=O)(=O)O", "enthalpy_of_homolysis_ev": 4.624}
{"bond": "C-H", "radicals_formed": "CC(=O)Oc1[c]cc(OS(=O)(=O)O)o1 + [H] (hydrogen atom)", "enthalpy_of_homolysis_ev": 5.268}
{"bond": "C-H", "radicals_formed": "CC(=O)Oc1c[c]c(OS(=O)(=O)O)o1 + [H] (hydrogen atom)", "enthalpy_of_homolysis_ev": 5.291}